Calculated conformers (isolated molecules, atoms numbered as in the SMILES, hydrogens last, ±0.1 kcal/mol)

**C=C(O)CO/C=C\O**

conformer,shape,energy above the lowest (kcal/mol)
1,C1-C2-O3-H11 -166°; C1-C2-C4-O5 139°; C2-C4-O5-C6 -70°; C4-O5-C6-C7 -147°; C6-C7-O8-H16 1°,0.00
2,C1-C2-O3-H11 -5°; C1-C2-C4-O5 128°; C2-C4-O5-C6 -69°; C4-O5-C6-C7 114°; C6-C7-O8-H16 -7°,0.37
3,C1-C2-O3-H11 -162°; C1-C2-C4-O5 139°; C2-C4-O5-C6 168°; C4-O5-C6-C7 142°; C6-C7-O8-H16 -1°,0.62
4,C1-C2-O3-H11 3°; C1-C2-C4-O5 5°; C2-C4-O5-C6 80°; C4-O5-C6-C7 167°; C6-C7-O8-H16 -1°,1.03
5,C1-C2-O3-H11 -2°; C1-C2-C4-O5 -4°; C2-C4-O5-C6 174°; C4-O5-C6-C7 141°; C6-C7-O8-H16 -1°,1.37

**CSC(=O)/C=C/[C@@H](O)S**

conformer,shape,energy above the lowest (kcal/mol)
1,C1-S2-C3-O4 0°; S2-C3-C5-C6 -180°; C5-C6-C7-O8 -7°; C6-C7-O8-H16 168°; C6-C7-S9-H17 -54°,0.00
2,C1-S2-C3-O4 0°; S2-C3-C5-C6 179°; C5-C6-C7-O8 -1°; C6-C7-O8-H16 76°; C6-C7-S9-H17 170°,0.85
3,C1-S2-C3-O4 0°; S2-C3-C5-C6 178°; C5-C6-C7-O8 128°; C6-C7-O8-H16 166°; C6-C7-S9-H17 -55°,1.55
4,C1-S2-C3-O4 1°; S2-C3-C5-C6 -1°; C5-C6-C7-O8 -1°; C6-C7-O8-H16 75°; C6-C7-S9-H17 169°,1.75
5,C1-S2-C3-O4 0°; S2-C3-C5-C6 179°; C5-C6-C7-O8 122°; C6-C7-O8-H16 70°; C6-C7-S9-H17 178°,2.16

**CSC(=O)/C=C\[C@@H](O)S**

conformer,shape,energy above the lowest (kcal/mol)
1,C1-S2-C3-O4 1°; S2-C3-C5-C6 176°; C5-C6-C7-O8 -37°; C6-C7-O8-H16 58°; C6-C7-S9-H17 -56°; hydrogen bond O8-H···O4 1.79 Å,0.00
2,C1-S2-C3-O4 0°; S2-C3-C5-C6 -178°; C5-C6-C7-O8 -38°; C6-C7-O8-H16 55°; C6-C7-S9-H17 165°; hydrogen bond O8-H···O4 1.76 Å,0.41
3,C1-S2-C3-O4 0°; S2-C3-C5-C6 -174°; C5-C6-C7-O8 147°; C6-C7-O8-H16 172°; C6-C7-S9-H17 -59°,1.25
4,C1-S2-C3-O4 0°; S2-C3-C5-C6 -172°; C5-C6-C7-O8 155°; C6-C7-O8-H16 178°; C6-C7-S9-H17 85°,1.39
5,C1-S2-C3-O4 0°; S2-C3-C5-C6 165°; C5-C6-C7-O8 72°; C6-C7-O8-H16 -74°; C6-C7-S9-H17 175°; hydrogen bond O8-H···O4 2.00 Å,2.49

**CC(=O)C[C@@H](S)C#N**

conformer,shape,energy above the lowest (kcal/mol)
1,C1-C2-C4-C5 -171°; C2-C4-C5-S6 69°; C4-C5-S6-H15 -72°,0.00
2,C1-C2-C4-C5 -160°; C2-C4-C5-S6 69°; C4-C5-S6-H15 78°,0.43
3,C1-C2-C4-C5 165°; C2-C4-C5-S6 165°; C4-C5-S6-H15 66°,0.94
4,C1-C2-C4-C5 -175°; C2-C4-C5-S6 -67°; C4-C5-S6-H15 66°,0.96
5,C1-C2-C4-C5 164°; C2-C4-C5-S6 169°; C4-C5-S6-H15 179°,1.17

**O=C(Cc1ccncc1)OO**

conformer,shape,energy above the lowest (kcal/mol)
1,O1-C2-C3-C4 -67°; C2-C3-C4-C5 72°; O1-C2-O10-O11 1°; C2-O10-O11-H18 0°; hydrogen bond O11-H···O1 1.85 Å,0.00
2,O1-C2-C3-C4 6°; C2-C3-C4-C5 85°; O1-C2-O10-O11 1°; C2-O10-O11-H18 -1°; hydrogen bond O11-H···O1 1.85 Å,0.81
3,O1-C2-C3-C4 103°; C2-C3-C4-C5 125°; O1-C2-O10-O11 179°; C2-O10-O11-H18 113°,5.60
4,O1-C2-C3-C4 -1°; C2-C3-C4-C5 69°; O1-C2-O10-O11 -179°; C2-O10-O11-H18 -143°,6.41

**CC(C)C[C@@H](CN)c1ccc([N+](=O)[O-])cc1**

conformer,shape,energy above the lowest (kcal/mol)
1,C1-C2-C4-C5 -59°; C2-C4-C5-C6 179°; C4-C5-C6-N7 65°; C5-C6-N7-H29 -165°; C4-C5-C8-C9 -43°,0.00
2,C1-C2-C4-C5 56°; C2-C4-C5-C6 59°; C4-C5-C6-N7 -177°; C5-C6-N7-H29 175°; C4-C5-C8-C9 120°,0.16
3,C1-C2-C4-C5 -60°; C2-C4-C5-C6 -179°; C4-C5-C6-N7 -62°; C5-C6-N7-H29 61°; C4-C5-C8-C9 124°,0.35
4,C1-C2-C4-C5 180°; C2-C4-C5-C6 60°; C4-C5-C6-N7 60°; C5-C6-N7-H29 74°; C4-C5-C8-C9 141°,0.69
5,C1-C2-C4-C5 -165°; C2-C4-C5-C6 164°; C4-C5-C6-N7 -175°; C5-C6-N7-H29 -68°; C4-C5-C8-C9 128°,0.81